## Computed bond strengths of ClCc1cc(CCl)on1 (isolated molecules, 298.15 K, from a machine-learned potential, ±0.5 kcal/mol)

bond,radicals formed,bond dissociation enthalpy (kcal/mol)
C-Cl,[CH2]c1cc(CCl)no1 + [Cl] (chlorine atom),68.9
C-Cl,[Cl] (chlorine atom) + [CH2]c1cc(CCl)on1,73.4
C-H,Cl[CH]c1cc(CCl)no1 + [H] (hydrogen atom),86.3
C-H,Cl[CH]c1cc(CCl)on1 + [H] (hydrogen atom),89.3
C-C,[CH2]Cl + ClCc1c[c]no1,105.4
C-C,ClCc1c[c]on1 + [CH2]Cl,107.1
C-H,ClCc1[c]c(CCl)on1 + [H] (hydrogen atom),122.0